A relaxed molecule: calculated positions (Å); atoms in no particular order

18
C7H9ClO
H 1.543 -0.155 3.393
C -1.076 -0.577 0.138
H -0.680 -1.863 -2.884
H -0.038 -1.492 1.776
H 2.081 1.090 2.280
H -1.066 0.309 -4.171
H -0.471 1.223 -2.766
H -2.075 -0.394 0.513
C -0.399 0.289 -3.313
H 1.010 -0.666 0.646
H 1.075 1.545 3.672
Cl 1.263 0.202 -3.990
O -0.928 1.340 2.141
C 0.022 0.594 2.075
C 0.040 -0.603 1.140
C 1.254 0.783 2.920
C -0.883 -0.744 -1.143
C -0.670 -0.881 -2.427

Bonds of each atom but hydrogen, with their lengths:
C2: H8 1.083, C15 1.500, C17 1.306
C9: H6 1.087, H7 1.085, Cl12 1.797, C18 1.492
Cl12: C9 1.797
O13: C14 1.210
C14: O13 1.210, C15 1.519, C16 1.506
C15: C2 1.500, H4 1.096, H10 1.090, C14 1.519
C16: H1 1.090, H5 1.090, H11 1.085, C14 1.506
C17: C2 1.306, C18 1.309
C18: H3 1.083, C9 1.492, C17 1.309

Double bonds: C2=C17, O13=C14, C17=C18

SMILES: CC(=O)CC=C=CCCl

Atoms in the order of the SMILES: C16, C14, O13, C15, C2, C17, C18, C9, Cl12